# Enthalpies of isomers (calculated, isolated molecules, 298.15 K)

## C9H12O2 (±0.2 kcal/mol)

isomer	relative enthalpy (kcal/mol)
C#CC/C=C\C(=O)CCCO	1.3
C#CC/C=C/C(=O)CCCO	0.0

## C4H5N5O4 (±0.6 kcal/mol)

isomer	relative enthalpy (kcal/mol)
COC(=O)n1nnnc1NC(=O)O	0.0
CC(=O)OC(=O)n1nnc(NO)n1	55.5
NC(=O)COc1nnnn1C(=O)O	9.5

## C15H15NO2 (±0.8 kcal/mol)

isomer	relative enthalpy (kcal/mol)
CC(=O)O[C@H]1CCC=C[C@@H]1c1ccc(C#N)cc1	0.0
COC(=O)[C@H]1C=CCC[C@@H]1c1ccc(C#N)cc1	5.8
C#CC[C@H]1CCC=C[C@@H]1c1ccc([N+](=O)[O-])cc1	104.2

## C5H9ClN2O3 (±0.5 kcal/mol)

isomer	relative enthalpy (kcal/mol)
COC(=O)CNC(=O)NCCl	0.1
CC(=O)NCOC(=O)[C@H](N)Cl	0.0
CO/C(C[N+](=O)[O-])=N/CCCl	95.7

## C14H22N2O4S (±0.9 kcal/mol)

isomer	relative enthalpy (kcal/mol)
C#CN(C)[C@]12CCN[C@H]1C[C@@H](C(=O)OC)[C@@H](S(C)(=O)=O)C2	8.7
C#C[C@H]1CC[C@H](C(=O)OC)CCC[C@@]1(SC)N(O)C(N)=O	17.9
COc1nsc(CO[C@H]2N[C@H]3C[C@@H](C)CC[C@]32OC)c1O	0.0

## C8H11NO (±0.5 kcal/mol)

isomer	relative enthalpy (kcal/mol)
CCc1ccc([C@H]2CO2)[nH]1	20.3
C=Cc1cc(C(C)C)no1	29.2
C#C/C=C\O[C@H](C=C)CN	66.9
C=Cc1cocc1N(C)C	31.7
CN(C)c1cccc(O)c1	0.0

## C7H16O4 (±0.5 kcal/mol)

isomer	relative enthalpy (kcal/mol)
COC[C@H](O)[C@@H](O)CCCO	0.0
COCCOCOCCCO	19.7

## C10H12N4OS (±0.7 kcal/mol)

isomer	relative enthalpy (kcal/mol)
CC(C)(C)c1cc(/C=N/c2cnno2)ns1	57.2
Cc1ccnc(N(CO)Cc2ncns2)c1	9.2
O[C@H](c1ncnc2nnsc12)C1CCCC1	27.9
CCc1nc2ccc(C(N)=O)c(NN)c2s1	0.0
CC(C)(C)c1cc(C(=O)c2cnns2)[nH]n1	36.8